A distorted molecule: calculated positions (Å) and forces (meV/Å, ±9); atoms in the order of the SMILES, hydrogens last

COC(=O)[C@H](O)/C=C/C(=O)CF

Energy above the relaxed shape: 367 meV

C1: at (0.130, 0.068, -3.726); force (-730, 941, -918)
O2: at (0.499, -0.424, -2.449); force (58, -284, -5)
C3: at (-0.507, -0.977, -1.755); force (2094, 1110, 693)
O4: at (-1.637, -0.978, -2.104); force (-1531, -475, -281)
C5: at (0.028, -1.451, -0.391); force (-3344, -640, -317)
O6: at (-1.077, -2.136, 0.252); force (1765, 429, 308)
C7: at (0.549, -0.318, 0.382); force (800, -798, -933)
C8: at (0.076, 0.075, 1.532); force (-964, 805, 1645)
C9: at (0.703, 1.204, 2.229); force (2648, 1093, 159)
O10: at (1.755, 1.782, 1.857); force (-2453, -1212, 574)
C11: at (0.145, 1.659, 3.574); force (-572, -199, 127)
F12: at (-1.014, 0.965, 3.962); force (521, 313, -397)
H13: at (-0.342, -0.714, -4.328); force (144, 76, 177)
H14: at (-0.594, 0.919, -3.662); force (560, -738, 208)
H15: at (1.028, 0.432, -4.228); force (-47, -225, 311)
H16: at (0.749, -2.182, -0.617); force (1325, -825, -55)
H17: at (-1.833, -1.957, -0.289); force (-823, 173, -512)
H18: at (1.437, 0.122, -0.009); force (457, 537, -266)
H19: at (-0.776, -0.379, 2.023); force (42, -59, -247)
H20: at (0.873, 1.514, 4.376); force (79, 8, -329)
H21: at (-0.100, 2.717, 3.493); force (-27, -28, 57)